## Calculated vibrations (gas phase, harmonic)

### COC(=O)[C@@H]1CSCC[C@H]2SCC[C@H]21, C10H16O2S2

Frequencies (harmonic, cm-1): 14, 47, 81, 94, 122, 153, 192, 196, 204, 248, 256, 274, 302, 309, 363, 388, 464, 486, 536, 574, 668, 709, 718, 747, 758, 810, 826, 837, 881, 926, 944, 961, 991, 1000, 1018, 1045, 1055, 1068, 1114, 1123, 1152, 1174, 1185, 1191, 1198, 1220, 1228, 1241, 1254, 1284, 1302, 1306, 1325, 1336, 1350, 1371, 1376, 1395, 1404, 1468, 1473, 1478, 1482, 1486, 1496, 1502, 1508, 1785, 3028, 3035, 3037, 3040, 3053, 3057, 3065, 3067, 3081, 3085, 3092, 3096, 3107, 3128, 3149, 3183
Zero-point energy: 663 kJ/mol
Entropy at 298.15 K (vibrations below 60 cm^-1 counted as 60): 500.5 J/(mol K)
Rotational constants (GHz): 0.636, 0.461, 0.296

### CC(=O)[C@@H]1C[C@@H]([N+](=O)[O-])C(=O)O1, C6H7NO5

Frequencies (harmonic, cm-1): 31, 33, 69, 100, 130, 150, 195, 253, 317, 371, 440, 450, 519, 586, 611, 631, 701, 746, 777, 839, 885, 940, 954, 979, 1036, 1046, 1081, 1123, 1197, 1211, 1248, 1268, 1320, 1327, 1355, 1382, 1398, 1409, 1470, 1479, 1486, 1622, 1780, 1863, 3052, 3068, 3095, 3124, 3160, 3173, 3176
Zero-point energy: 363 kJ/mol
Entropy at 298.15 K (vibrations below 60 cm^-1 counted as 60): 443.7 J/(mol K)
Rotational constants (GHz): 1.864, 0.624, 0.534

### CC(=O)[C@@H]1C[C@H]([N+](=O)[O-])C(=O)O1, C6H7NO5

Frequencies (harmonic, cm-1): 34, 77, 82, 95, 150, 167, 212, 270, 317, 391, 449, 455, 505, 577, 595, 678, 730, 746, 773, 802, 884, 934, 961, 988, 1018, 1052, 1084, 1111, 1184, 1208, 1235, 1270, 1316, 1332, 1356, 1371, 1400, 1405, 1467, 1482, 1492, 1623, 1783, 1863, 3055, 3085, 3096, 3130, 3154, 3174, 3177
Zero-point energy: 364 kJ/mol
Entropy at 298.15 K (vibrations below 60 cm^-1 counted as 60): 435.8 J/(mol K)
Rotational constants (GHz): 1.376, 0.869, 0.715

### CCc1nnc(/C=N\O)c(/C=N/c2ncn[nH]2)c1N, C10H12N8O

Frequencies (harmonic, cm-1): 23, 41, 56, 65, 86, 93, 125, 138, 170, 207, 222, 223, 236, 254, 319, 333, 352, 366, 392, 422, 462, 483, 530, 537, 546, 568, 594, 661, 682, 691, 697, 719, 750, 777, 823, 834, 854, 885, 908, 935, 957, 976, 1007, 1026, 1054, 1081, 1102, 1107, 1131, 1140, 1193, 1228, 1280, 1291, 1303, 1309, 1317, 1332, 1379, 1397, 1411, 1416, 1424, 1444, 1458, 1491, 1498, 1508, 1518, 1564, 1581, 1602, 1634, 1662, 1697, 3002, 3034, 3057, 3134, 3143, 3146, 3201, 3273, 3514, 3674, 3723, 3837
Zero-point energy: 624 kJ/mol
Entropy at 298.15 K (vibrations below 60 cm^-1 counted as 60): 561.9 J/(mol K)
Rotational constants (GHz): 0.655, 0.221, 0.171

### CCc1nnc(/C=N\O)c(/C=N\c2ncn[nH]2)c1N, C10H12N8O

Frequencies (harmonic, cm-1): 16, 30, 44, 64, 80, 98, 125, 138, 155, 185, 212, 235, 266, 294, 318, 327, 358, 380, 409, 455, 461, 496, 515, 536, 557, 576, 595, 636, 655, 667, 691, 713, 741, 770, 820, 838, 857, 887, 900, 904, 931, 960, 975, 1007, 1050, 1086, 1104, 1108, 1130, 1148, 1185, 1217, 1268, 1274, 1287, 1304, 1310, 1325, 1374, 1380, 1390, 1423, 1433, 1442, 1458, 1489, 1498, 1504, 1508, 1569, 1582, 1622, 1675, 1690, 1701, 3001, 3037, 3056, 3127, 3134, 3145, 3196, 3273, 3579, 3673, 3686, 3841
Zero-point energy: 623 kJ/mol
Entropy at 298.15 K (vibrations below 60 cm^-1 counted as 60): 559.3 J/(mol K)
Rotational constants (GHz): 0.614, 0.277, 0.251

### COc1ccc(/C=N/COC(F)(F)F)cc1, C10H10F3NO2

Frequencies (harmonic, cm-1): 31, 33, 42, 60, 101, 112, 183, 192, 205, 250, 270, 278, 388, 391, 411, 432, 447, 474, 532, 536, 600, 622, 646, 666, 684, 734, 797, 823, 851, 856, 896, 947, 983, 998, 1026, 1033, 1054, 1080, 1103, 1128, 1183, 1188, 1193, 1214, 1248, 1262, 1290, 1302, 1331, 1343, 1350, 1405, 1435, 1457, 1480, 1505, 1508, 1517, 1556, 1626, 1661, 1716, 3026, 3081, 3085, 3096, 3138, 3163, 3175, 3199, 3213, 3224
Zero-point energy: 509 kJ/mol
Entropy at 298.15 K (vibrations below 60 cm^-1 counted as 60): 510.9 J/(mol K)
Rotational constants (GHz): 1.690, 0.176, 0.166